Conformers (computed, gas phase, atoms numbered as in the SMILES, hydrogens last, ±0.4 kJ/mol)

**C#C/C=C/N[C@@H](C=C)C(=O)O**

{"conformer": "1", "shape": "C3-C4-N5-C6 -17°; C4-N5-C6-C7 86°; N5-C6-C7-C8 3°; N5-C6-C9-O10 -2°; C6-C9-O11-H20 180°", "relative_energy_kj_per_mol": 0.0}
{"conformer": "2", "shape": "C3-C4-N5-C6 -14°; C4-N5-C6-C7 170°; N5-C6-C7-C8 -10°; N5-C6-C9-O10 -24°; C6-C9-O11-H20 177°", "relative_energy_kj_per_mol": 8.9}
{"conformer": "3", "shape": "C3-C4-N5-C6 162°; C4-N5-C6-C7 81°; N5-C6-C7-C8 5°; N5-C6-C9-O10 1°; C6-C9-O11-H20 -180°", "relative_energy_kj_per_mol": 9.3}
{"conformer": "4", "shape": "C3-C4-N5-C6 -15°; C4-N5-C6-C7 85°; N5-C6-C7-C8 1°; N5-C6-C9-O10 174°; C6-C9-O11-H20 -179°", "relative_energy_kj_per_mol": 10.8}
{"conformer": "5", "shape": "C3-C4-N5-C6 -156°; C4-N5-C6-C7 57°; N5-C6-C7-C8 -122°; N5-C6-C9-O10 -27°; C6-C9-O11-H20 176°", "relative_energy_kj_per_mol": 11.9}

**C#C/C=C/NC(C=C)C=C**

{"conformer": "1", "shape": "C3-C4-N5-C6 -2°; C4-N5-C6-C7 158°; N5-C6-C7-C8 112°; N5-C6-C9-C10 -5°", "relative_energy_kj_per_mol": 0.0}
{"conformer": "2", "shape": "C3-C4-N5-C6 5°; C4-N5-C6-C7 -160°; N5-C6-C7-C8 13°; N5-C6-C9-C10 1°", "relative_energy_kj_per_mol": 2.6}
{"conformer": "3", "shape": "C3-C4-N5-C6 -150°; C4-N5-C6-C7 -61°; N5-C6-C7-C8 125°; N5-C6-C9-C10 15°", "relative_energy_kj_per_mol": 3.9}
{"conformer": "4", "shape": "C3-C4-N5-C6 -150°; C4-N5-C6-C7 -60°; N5-C6-C7-C8 138°; N5-C6-C9-C10 120°", "relative_energy_kj_per_mol": 5.0}
{"conformer": "5", "shape": "C3-C4-N5-C6 -157°; C4-N5-C6-C7 72°; N5-C6-C7-C8 -6°; N5-C6-C9-C10 122°", "relative_energy_kj_per_mol": 5.5}

**C#C/C=C\NC(C=C)C=C**

{"conformer": "1", "shape": "C3-C4-N5-C6 154°; C4-N5-C6-C7 160°; N5-C6-C7-C8 116°; N5-C6-C9-C10 -4°", "relative_energy_kj_per_mol": 0.0}
{"conformer": "2", "shape": "C3-C4-N5-C6 -155°; C4-N5-C6-C7 79°; N5-C6-C7-C8 -1°; N5-C6-C9-C10 8°", "relative_energy_kj_per_mol": 0.8}
{"conformer": "3", "shape": "C3-C4-N5-C6 154°; C4-N5-C6-C7 179°; N5-C6-C7-C8 119°; N5-C6-C9-C10 -123°", "relative_energy_kj_per_mol": 2.1}
{"conformer": "4", "shape": "C3-C4-N5-C6 -156°; C4-N5-C6-C7 73°; N5-C6-C7-C8 -3°; N5-C6-C9-C10 120°", "relative_energy_kj_per_mol": 2.4}
{"conformer": "5", "shape": "C3-C4-N5-C6 -153°; C4-N5-C6-C7 71°; N5-C6-C7-C8 -118°; N5-C6-C9-C10 6°", "relative_energy_kj_per_mol": 3.2}

**C#C/C=C/N[C@@H](C=C)CC#N**

{"conformer": "1", "shape": "C3-C4-N5-C6 -15°; C4-N5-C6-C7 166°; N5-C6-C7-C8 -12°; N5-C6-C9-C10 -62°", "relative_energy_kj_per_mol": 0.0}
{"conformer": "2", "shape": "C3-C4-N5-C6 13°; C4-N5-C6-C7 71°; N5-C6-C7-C8 -121°; N5-C6-C9-C10 -60°", "relative_energy_kj_per_mol": 0.1}
{"conformer": "3", "shape": "C3-C4-N5-C6 -13°; C4-N5-C6-C7 167°; N5-C6-C7-C8 -121°; N5-C6-C9-C10 -62°", "relative_energy_kj_per_mol": 0.7}
{"conformer": "4", "shape": "C3-C4-N5-C6 -11°; C4-N5-C6-C7 164°; N5-C6-C7-C8 122°; N5-C6-C9-C10 168°", "relative_energy_kj_per_mol": 2.7}
{"conformer": "5", "shape": "C3-C4-N5-C6 22°; C4-N5-C6-C7 -74°; N5-C6-C7-C8 -11°; N5-C6-C9-C10 59°", "relative_energy_kj_per_mol": 6.7}

**C#C/C=C\N[C@@H](C=C)CC#N**

{"conformer": "1", "shape": "C3-C4-N5-C6 -151°; C4-N5-C6-C7 76°; N5-C6-C7-C8 3°; N5-C6-C9-C10 -60°", "relative_energy_kj_per_mol": 0.0}
{"conformer": "2", "shape": "C3-C4-N5-C6 -152°; C4-N5-C6-C7 79°; N5-C6-C7-C8 0°; N5-C6-C9-C10 175°", "relative_energy_kj_per_mol": 0.3}
{"conformer": "3", "shape": "C3-C4-N5-C6 152°; C4-N5-C6-C7 163°; N5-C6-C7-C8 -10°; N5-C6-C9-C10 174°", "relative_energy_kj_per_mol": 1.6}
{"conformer": "4", "shape": "C3-C4-N5-C6 -151°; C4-N5-C6-C7 71°; N5-C6-C7-C8 -117°; N5-C6-C9-C10 -62°", "relative_energy_kj_per_mol": 2.1}
{"conformer": "5", "shape": "C3-C4-N5-C6 -19°; C4-N5-C6-C7 169°; N5-C6-C7-C8 -13°; N5-C6-C9-C10 -60°", "relative_energy_kj_per_mol": 4.4}

**C#C/C=C\N[C@@H](C=C)CCl**

{"conformer": "1", "shape": "C3-C4-N5-C6 153°; C4-N5-C6-C7 60°; N5-C6-C7-C8 -128°; N5-C6-C9-Cl10 61°", "relative_energy_kj_per_mol": 0.0}
{"conformer": "2", "shape": "C3-C4-N5-C6 -155°; C4-N5-C6-C7 74°; N5-C6-C7-C8 1°; N5-C6-C9-Cl10 -62°", "relative_energy_kj_per_mol": 0.3}
{"conformer": "3", "shape": "C3-C4-N5-C6 155°; C4-N5-C6-C7 161°; N5-C6-C7-C8 -11°; N5-C6-C9-Cl10 170°", "relative_energy_kj_per_mol": 2.2}
{"conformer": "4", "shape": "C3-C4-N5-C6 -156°; C4-N5-C6-C7 65°; N5-C6-C7-C8 -119°; N5-C6-C9-Cl10 -63°", "relative_energy_kj_per_mol": 2.2}
{"conformer": "5", "shape": "C3-C4-N5-C6 154°; C4-N5-C6-C7 70°; N5-C6-C7-C8 15°; N5-C6-C9-Cl10 64°", "relative_energy_kj_per_mol": 2.4}